Geometry and vibrations (calculated, gas phase, Å, at the energy minimum)

**CC(=O)Nc1ccc(CCC[C@@H]2SCC[C@H]3CCCC[C@H]32)nc1, C19H28N2OS**

51
CC(=O)Nc1ccc(CCC[C@@H]2SCC[C@H]3CCCC[C@H]32)nc1 C19H28N2OS
C -1.34 -0.26 0.86
S 0.91 3.85 2.79
H 0.45 -7.70 -1.97
H 0.02 1.90 -1.99
H -0.35 5.68 2.07
H -1.07 0.44 0.06
C -1.21 -1.66 0.32
C 0.21 2.93 -1.69
C -2.01 -3.92 0.02
H 1.74 3.17 -3.19
H -0.38 1.45 3.64
H 3.67 2.78 -1.63
C -0.64 -7.71 -2.02
H 0.92 5.00 0.07
N -0.51 -5.43 -1.22
O -2.38 -6.65 -0.78
C 2.66 2.48 -1.36
C 1.04 2.20 0.55
C 0.09 -3.16 -0.81
C 1.63 3.31 -2.11
H 1.02 -3.34 -1.35
H -1.30 1.94 2.24
H 1.72 1.68 2.51
H -0.79 5.04 -0.30
C -0.45 -0.04 2.08
H -1.00 2.64 0.04
H -2.38 -0.06 1.13
C -0.34 4.64 1.76
H -2.75 -4.68 0.16
H -0.82 -0.68 2.89
C -0.01 3.05 -0.18
H -1.33 4.22 1.99
C -0.39 1.42 2.56
C -0.03 4.51 0.28
H -1.01 -8.64 -1.61
N -0.08 -1.93 -0.34
H 2.68 3.61 0.48
C 0.85 2.18 2.07
C -0.83 -4.19 -0.67
H 0.39 -5.49 -1.67
H -0.52 3.55 -2.22
H 0.90 1.16 0.21
H 1.80 4.37 -1.91
H -3.09 -2.38 1.05
H -0.94 -7.66 -3.07
C -2.19 -2.63 0.51
C 2.46 2.59 0.15
H 2.55 1.43 -1.65
H 3.17 1.94 0.67
H 0.56 -0.40 1.84
C -1.27 -6.57 -1.27

Harmonic vibrations (cm^-1): 12, 16, 27, 41, 49, 56, 75, 91, 118, 124, 158, 173, 185, 201, 218, 247, 279, 302, 314, 317, 345, 359, 381, 399, 411, 422, 425, 452, 486, 501, 521, 523, 558, 598, 611, 620, 650, 669, 680, 715, 759, 765, 791, 811, 820, 850, 860, 867, 876, 881, 919, 922, 934, 945, 968, 981, 992, 996, 1000, 1018, 1041, 1042, 1046, 1058, 1059, 1064, 1084, 1097, 1109, 1120, 1121, 1147, 1150, 1172, 1193, 1200, 1221, 1236, 1252, 1255, 1260, 1268, 1282, 1294, 1311, 1316, 1320, 1325, 1333, 1339, 1347, 1347, 1354, 1368, 1370, 1383, 1388, 1389, 1395, 1401, 1409, 1414, 1420, 1476, 1478, 1483, 1486, 1489, 1496, 1496, 1498, 1502, 1505, 1512, 1522, 1564, 1627, 1650, 1763, 3002, 3005, 3015, 3016, 3020, 3025, 3028, 3029, 3032, 3037, 3042, 3046, 3054, 3061, 3069, 3070, 3075, 3079, 3087, 3088, 3103, 3104, 3128, 3130, 3167, 3190, 3253, 3632
Zero-point energy: 280.4 kcal/mol
Entropy at 298.15 K (vibrations below 60 cm^-1 counted as 60): 655.2 J/(mol K)
Rotational constants (GHz): 0.534, 0.088, 0.081

**CC(=O)Nc1ccc(CN)c(C(N)=O)c1, C10H13N3O2**

28
CC(=O)Nc1ccc(CN)c(C(N)=O)c1 C10H13N3O2
H 0.16 2.69 -2.53
H 2.62 0.21 0.40
O 3.30 -1.12 2.02
H 0.26 -1.59 2.62
H 1.80 1.57 -1.47
N 1.02 -1.19 2.11
C -1.18 0.42 -0.37
C 2.28 -1.51 2.55
H -4.15 0.45 -1.88
C -0.27 1.12 -1.18
N -3.16 0.54 -1.77
C 2.29 -2.43 3.74
H 1.46 -2.24 4.42
C -2.68 0.40 -0.52
C 1.09 1.02 -0.87
C 0.66 -0.42 1.00
O -3.40 0.23 0.45
H -1.43 -0.82 1.33
C -0.66 1.98 -2.35
H -2.55 0.53 -2.58
H 3.23 -2.31 4.27
H -1.55 2.56 -2.12
H 2.22 -3.46 3.40
H -0.17 0.55 -3.73
H -1.10 1.73 -4.34
C -0.70 -0.32 0.71
C 1.57 0.27 0.19
N -0.96 1.15 -3.52

Harmonic vibrations (cm^-1): 20, 37, 55, 71, 110, 123, 147, 200, 219, 245, 286, 316, 336, 353, 385, 424, 455, 503, 511, 535, 557, 591, 617, 631, 660, 712, 757, 775, 796, 824, 859, 892, 909, 916, 989, 993, 1017, 1027, 1043, 1058, 1110, 1150, 1167, 1178, 1236, 1259, 1270, 1282, 1330, 1351, 1381, 1404, 1428, 1439, 1479, 1498, 1527, 1539, 1565, 1628, 1646, 1663, 1664, 1738, 1764, 3028, 3053, 3092, 3127, 3170, 3171, 3181, 3257, 3405, 3494, 3582, 3635, 3678
Zero-point energy: 143.7 kcal/mol
Entropy at 298.15 K (vibrations below 60 cm^-1 counted as 60): 508.2 J/(mol K)
Rotational constants (GHz): 1.187, 0.318, 0.259

**CC(=O)Nc1ccc(F)c(C(=O)C(F)(F)c2cncnc2)c1, C14H10F3N3O2**

32
CC(=O)Nc1ccc(F)c(C(=O)C(F)(F)c2cncnc2)c1 C14H10F3N3O2
N -2.92 0.31 2.13
H -0.79 -0.42 3.64
C 0.69 -0.58 2.10
C -3.45 0.24 3.39
C 0.11 0.03 -1.63
C 1.06 -0.91 -2.41
H 1.56 1.32 -3.90
H 3.61 -1.69 -1.64
C 2.46 0.86 -3.51
C -0.58 -0.33 2.59
C 2.39 -0.28 -2.72
C -1.33 0.14 0.35
H 1.50 -0.84 2.76
C -1.61 0.03 1.71
F 2.19 -0.67 0.30
C 4.71 0.84 -3.33
C 0.94 -0.47 0.74
H -5.25 1.24 2.69
C -4.92 0.54 3.46
N 4.76 -0.25 -2.56
N 3.62 1.43 -3.82
H -5.14 0.96 4.44
F 0.43 -1.20 -3.58
H -2.11 0.44 -0.35
O -2.80 -0.07 4.37
C 3.59 -0.81 -2.26
H -3.56 0.58 1.40
O -0.52 0.84 -2.26
H -5.48 -0.39 3.35
F 1.21 -2.08 -1.75
H 5.66 1.30 -3.57
C -0.06 -0.12 -0.16

Harmonic vibrations (cm^-1): 16, 27, 29, 39, 57, 70, 91, 104, 119, 173, 177, 184, 204, 236, 259, 313, 322, 338, 374, 387, 402, 405, 443, 445, 510, 517, 535, 546, 593, 616, 619, 636, 659, 669, 715, 737, 754, 779, 806, 856, 863, 901, 928, 947, 990, 993, 1003, 1019, 1025, 1046, 1058, 1078, 1126, 1138, 1156, 1164, 1195, 1229, 1243, 1251, 1264, 1288, 1309, 1334, 1337, 1381, 1405, 1430, 1451, 1469, 1478, 1498, 1540, 1569, 1608, 1636, 1640, 1668, 1755, 1766, 3055, 3130, 3169, 3182, 3184, 3196, 3210, 3216, 3258, 3640
Zero-point energy: 141.8 kcal/mol
Entropy at 298.15 K (vibrations below 60 cm^-1 counted as 60): 604.1 J/(mol K)
Rotational constants (GHz): 0.745, 0.131, 0.122

**CC(=O)Nc1ccc(F)c(C(C)=O)c1, C10H10FNO2**

24
CC(=O)Nc1ccc(F)c(C(C)=O)c1 C10H10FNO2
H 3.85 3.33 -0.05
H 0.21 0.94 1.43
C -3.46 -2.00 2.00
H -4.40 -2.45 1.67
F 2.39 0.78 -2.49
H -1.15 -1.81 -1.57
C 3.34 2.58 -0.64
H -3.66 -1.05 2.50
C -2.57 -1.83 0.79
H 2.95 3.01 -1.56
N -1.61 -0.87 0.94
C 1.42 0.38 -1.64
H 0.67 -1.01 -3.06
H -1.61 -0.37 1.81
O -2.69 -2.51 -0.21
H 4.03 1.78 -0.92
H -2.98 -2.67 2.71
C -0.47 -1.04 -1.24
C 2.21 2.02 0.19
C 0.29 0.49 0.45
O 2.01 2.43 1.32
C -0.60 -0.49 0.03
C 0.55 -0.60 -2.07
C 1.32 0.95 -0.37

Harmonic vibrations (cm^-1): 19, 30, 37, 69, 128, 131, 187, 213, 223, 290, 314, 353, 383, 392, 427, 512, 528, 537, 560, 598, 614, 634, 651, 725, 738, 802, 855, 901, 918, 971, 991, 1007, 1026, 1051, 1058, 1086, 1148, 1230, 1245, 1263, 1282, 1323, 1338, 1400, 1404, 1433, 1470, 1479, 1485, 1497, 1535, 1569, 1637, 1667, 1740, 1763, 3054, 3057, 3127, 3132, 3169, 3171, 3182, 3213, 3258, 3634
Zero-point energy: 115.6 kcal/mol
Entropy at 298.15 K (vibrations below 60 cm^-1 counted as 60): 486.9 J/(mol K)
Rotational constants (GHz): 1.494, 0.359, 0.290